Distorted molecules: computed positions (Å) and forces (kcal/mol/Å, ±0.2); atoms in the order of the SMILES, hydrogens last

## C=C[C@H](N/C=C/c1cccs1)OC(F)(F)F

Energy above the relaxed shape: 260.4 kcal/mol

atom	x (Å)	y (Å)	z (Å)	Fx (kcal/mol/Å)	Fy (kcal/mol/Å)	Fz (kcal/mol/Å)
C1	-3.052	-1.488	-2.743	287.0	155.8	219.9
C2	-2.273	-0.230	-2.441	-284.0	-49.9	-219.6
C3	-1.322	0.248	-1.610	105.4	93.4	-200.5
N4	-1.094	-0.513	-0.681	-26.4	-159.9	226.6
C5	-0.028	-0.424	0.108	124.6	21.5	70.1
C6	0.153	-0.690	1.463	126.9	81.1	-130.3
C7	1.478	-0.635	2.143	-72.9	4.5	-40.1
C8	1.645	-0.873	3.429	132.4	-4.6	18.4
C9	3.167	-0.826	3.907	-246.1	27.6	-407.7
C10	3.703	-0.227	2.845	152.9	15.0	-5.4
S11	2.827	-0.120	1.313	55.4	14.5	19.7
O12	-1.590	1.594	-1.324	-7.4	17.5	23.5
C13	-0.744	2.351	-1.898	-81.0	192.4	-7.7
F14	0.463	2.374	-1.742	146.9	-36.8	115.0
F15	-0.709	2.594	-3.159	-84.6	-16.5	-93.3
F16	-1.248	3.847	-1.382	25.0	-79.0	-16.2
H17	-3.752	-1.757	-3.267	-164.9	-41.9	-133.6
H18	-2.613	-2.081	-1.970	-9.6	-45.2	-2.9
H19	-2.909	0.609	-3.092	56.2	-35.7	35.5
H20	-0.332	0.244	-2.337	-38.5	5.0	34.0
H21	-1.940	-0.661	-0.118	5.7	-11.4	-6.5
H22	0.888	-0.082	-0.422	-17.2	0.8	2.3
H23	-0.568	-1.206	1.758	-140.0	-93.3	92.7
H24	0.873	-1.243	3.909	-79.9	-37.4	67.5
H25	3.428	-0.812	4.712	125.5	-5.1	368.8
H26	4.977	0.044	3.010	-91.4	-12.5	-30.2

## O=C(O)[C@H]1CC[C@H]1c1ccc(C(F)(F)F)cc1

Energy above the relaxed shape: 66.1 kcal/mol

atom	x (Å)	y (Å)	z (Å)	Fx (kcal/mol/Å)	Fy (kcal/mol/Å)	Fz (kcal/mol/Å)
O1	-0.857	-1.942	-2.152	0.7	1.8	-1.7
C2	-0.397	-0.839	-2.313	-2.3	-3.0	1.2
O3	0.905	-0.627	-2.582	1.6	0.5	0.1
C4	-1.151	0.449	-2.191	0.3	-0.4	1.4
C5	-2.681	0.259	-2.216	0.4	0.5	1.0
C6	-2.680	0.201	-0.673	0.3	-0.1	-0.4
C7	-1.292	0.878	-0.680	-5.0	-12.1	-0.1
C8	-0.222	0.505	0.300	16.1	161.0	-45.0
C9	0.094	-0.552	0.913	-233.5	-246.5	-86.8
C10	0.907	-1.108	1.709	129.2	-6.5	98.0
C11	1.844	-0.148	2.063	31.8	0.3	22.7
C12	2.982	-0.481	2.980	3.4	5.1	-0.3
F13	2.811	-1.653	3.597	-1.1	-0.6	-0.3
F14	3.143	0.450	3.928	0.5	-0.1	1.6
F15	4.146	-0.554	2.315	0.0	-0.7	0.1
C16	1.759	1.141	1.543	2.2	1.6	1.2
C17	0.730	1.458	0.670	6.1	37.7	-8.8
H18	1.329	-1.495	-2.578	-0.1	0.0	-0.1
H19	-0.707	1.194	-2.846	0.1	0.2	0.1
H20	-3.044	-0.617	-2.743	0.0	-0.2	-0.1
H21	-3.173	1.154	-2.590	0.0	0.1	-0.4
H22	-3.471	0.721	-0.140	0.0	0.3	0.2
H23	-2.628	-0.829	-0.329	1.3	-0.4	0.6
H24	-1.418	1.961	-0.673	2.2	-1.0	2.2
H25	-0.839	-1.540	0.557	53.4	58.1	20.7
H26	0.976	-2.105	2.117	-10.5	1.0	-7.9
H27	2.487	1.887	1.826	-0.5	-0.4	-0.3
H28	0.661	2.461	0.269	3.2	3.6	1.1